Isomers, calculated (isolated molecules, 298.15 K)

**C13H22N4O (±1.2 kJ/mol)**

| isomer | ΔH relative to the lowest isomer listed (kJ/mol) |
| --- | --- |
| c1n[nH]c(OC[C@H]2CC[C@@H]3CCNCC[C@H]3C2)n1 | 0 |
| c1n[nH]c(OC[C@H]2CC[C@H]3CCNCC[C@@H]3C2)n1 | 7 |
| c1n[nH]c(OC[C@H]2CC[C@@H]3CCNCC[C@@H]3C2)n1 | 11 |
| c1n[nH]c(OC[C@H]2CC[C@H]3CCNCC[C@H]3C2)n1 | 15 |

**C11H13NO (±1 kJ/mol)**

| isomer | ΔH relative to the lowest isomer listed (kJ/mol) |
| --- | --- |
| CC/C=C/c1cccc(C(N)=O)c1 | 0 |
| CC/C=C\c1cccc(C(N)=O)c1 | 7 |

**C10H14O2 (±2 kJ/mol)**

| isomer | ΔH relative to the lowest isomer listed (kJ/mol) |
| --- | --- |
| CC(=O)Cc1ccc(C(C)C)o1 | 0 |
| C#C/C=C/C(=O)OCC(C)(C)C | 134 |
| C#C[C@H]1CCCO[C@@H](C(C)=O)C1 | 176 |
| C=C[C@H](O/C=C/C(C)=O)C1CC1 | 190 |

**C9H13NOSi (±2 kJ/mol)**

| isomer | ΔH relative to the lowest isomer listed (kJ/mol) |
| --- | --- |
| C=CCCO[SiH2]c1ccncc1 | 0 |
| c1cc([SiH2]OCC2CC2)ccn1 | 25 |
| O=CN(C[SiH3])Cc1ccccc1 | 28 |
| Nc1ccc(C[C@H]([SiH3])C=O)cc1 | 34 |
| C=C/C=C(\C#N)C(=O)[Si](C)(C)C | 45 |
| C=C/C=C(/C(=O)C#N)[Si](C)(C)C | 53 |
| N=C(Cc1ccccc1)OC[SiH3] | 62 |
| O=CC[C@H]([SiH3])Cc1ccncc1 | 70 |
| C/N=C(\[SiH3])COc1ccccc1 | 142 |
| Cc1ccc([C@H](C[SiH3])N=O)cc1 | 225 |
| Cc1ccc(C[C@H]([SiH3])N=O)cc1 | 231 |
| O=N[C@H](C[SiH3])Cc1ccccc1 | 232 |

**C8H12N2O3 (±1 kJ/mol)**

| isomer | ΔH relative to the lowest isomer listed (kJ/mol) |
| --- | --- |
| O/N=C/[C@H]1CCO[C@@H]2O[C@H]3N[C@H]3[C@H]21 | 0 |
| O/N=C/[C@H]1CCO[C@H]2O[C@H]3N[C@H]3[C@@H]21 | 8 |

**C8H20N2OSi (±2 kJ/mol)**

| isomer | ΔH relative to the lowest isomer listed (kJ/mol) |
| --- | --- |
| C[Si](C)(C)N1CCC[C@H](NO)C1 | 0 |
| C[Si](C)(C)[C@H]1CCCN[C@@H]1NO | 49 |

**C11H17NO3S (±1.1 kJ/mol)**

| isomer | ΔH relative to the lowest isomer listed (kJ/mol) |
| --- | --- |
| O=C(O)[C@H]1O[C@H]2CCCN[C@]23SCCC[C@H]13 | 0 |
| O=C(O)[C@H]1O[C@@H]2CCCN[C@]23SCCC[C@H]13 | 4 |
| O=C(O)[C@H]1O[C@H]2CCCN[C@@]23SCCC[C@@H]13 | 7 |
| O=C(O)[C@H]1O[C@H]2CCCN[C@@]23SCCC[C@H]13 | 99 |

**C8H15NO (±0.8 kJ/mol)**

| isomer | ΔH relative to the lowest isomer listed (kJ/mol) |
| --- | --- |
| CC(C)(C)[C@H]1C[C@@H]1C(N)=O | 0 |
| CC(C)(C)[C@H]1C[C@H]1C(N)=O | 18 |